# Computed conformers (isolated molecules, atoms numbered as in the SMILES, hydrogens last, ±0.004 eV)

## NNC[P@](CC(N)=O)c1ccccc1

{"conformer": "1", "shape": "H15-N1-N2-C3 -88°; N1-N2-C3-P4 -169°; N2-C3-P4-C5 -62°; C3-P4-C5-C6 -39°; P4-C5-C6-N7 -88°; hydrogen bond N2-H···O8 2.18 Å", "energy_above_the_lowest_ev": 0.000}
{"conformer": "2", "shape": "H15-N1-N2-C3 -79°; N1-N2-C3-P4 174°; N2-C3-P4-C5 43°; C3-P4-C5-C6 65°; P4-C5-C6-N7 -89°", "energy_above_the_lowest_ev": 0.001}
{"conformer": "3", "shape": "H15-N1-N2-C3 85°; N1-N2-C3-P4 170°; N2-C3-P4-C5 -175°; C3-P4-C5-C6 -40°; P4-C5-C6-N7 -84°", "energy_above_the_lowest_ev": 0.019}
{"conformer": "4", "shape": "H15-N1-N2-C3 -34°; N1-N2-C3-P4 62°; N2-C3-P4-C5 -178°; C3-P4-C5-C6 -48°; P4-C5-C6-N7 -93°", "energy_above_the_lowest_ev": 0.076}

## C=Cc1c(C(N)=O)cccc1C(C)(C)C

{"conformer": "1", "shape": "C1-C2-C3-C4 47°; C3-C4-C5-N6 69°; C4-C5-N6-H19 -17°; C10-C11-C12-C13 -124°", "energy_above_the_lowest_ev": 0.000}
{"conformer": "2", "shape": "C1-C2-C3-C4 84°; C3-C4-C5-N6 -133°; C4-C5-N6-H19 18°; C10-C11-C12-C13 131°", "energy_above_the_lowest_ev": 0.009}

## CP(C)COC(=S)C[S@](C)=O

{"conformer": "1", "shape": "C1-P2-C4-O5 56°; P2-C4-O5-C6 -106°; C4-O5-C6-S7 -2°; O5-C6-C8-S9 -97°; C6-C8-S9-C10 175°", "energy_above_the_lowest_ev": 0.000}
{"conformer": "2", "shape": "C1-P2-C4-O5 -48°; P2-C4-O5-C6 -165°; C4-O5-C6-S7 -3°; O5-C6-C8-S9 -90°; C6-C8-S9-C10 176°", "energy_above_the_lowest_ev": 0.040}
{"conformer": "3", "shape": "C1-P2-C4-O5 -176°; P2-C4-O5-C6 172°; C4-O5-C6-S7 6°; O5-C6-C8-S9 82°; C6-C8-S9-C10 68°", "energy_above_the_lowest_ev": 0.041}
{"conformer": "4", "shape": "C1-P2-C4-O5 -51°; P2-C4-O5-C6 177°; C4-O5-C6-S7 0°; O5-C6-C8-S9 107°; C6-C8-S9-C10 -58°", "energy_above_the_lowest_ev": 0.050}
{"conformer": "5", "shape": "C1-P2-C4-O5 -179°; P2-C4-O5-C6 -86°; C4-O5-C6-S7 -7°; O5-C6-C8-S9 -65°; C6-C8-S9-C10 -62°", "energy_above_the_lowest_ev": 0.062}